Calculated proton affinities (isolated molecules, 298.15 K, machine-learned potential, ±0.5 kcal/mol):

CCC1COC(S)C1:

ion formed	atom	proton affinity (kcal/mol)
CCC1C[OH+]C(S)C1	O	199.7

NCCC=CC(=O)Cc1ccccc1:

ion formed	atom	proton affinity (kcal/mol)
[NH3+]CCC=CC(=O)Cc1ccccc1	N	228.1
NCCC=CC(=[OH+])Cc1ccccc1	O	215.4